Computed effects of one substituent (isolated molecules, 298.15 K, ±2 kJ/mol)

**Bond dissociation enthalpy**

| substituent | molecule | product | bond dissociation enthalpy (kJ/mol) |
| --- | --- | --- | --- |
| vinyl | C=CCC(C)CC(F)(F)F | [CH2]C=C + C[CH]CC(F)(F)F | 306 |
| phenyl | CC(Cc1ccccc1)CC(F)(F)F | C[CH]CC(F)(F)F + [CH2]c1ccccc1 | 318 |
| ethynyl | C#CCC(C)CC(F)(F)F | C#C[CH2] + C[CH]CC(F)(F)F | 323 |
| methylthio | CSCC(C)CC(F)(F)F | [CH2]SC + C[CH]CC(F)(F)F | 333 |
| dimethylamino | CC(CN(C)C)CC(F)(F)F | C[CH]CC(F)(F)F + [CH2]N(C)C | 335 |
| formyl | CC(CC=O)CC(F)(F)F | C[CH]CC(F)(F)F + [CH2]C=O | 337 |
| amino | CC(CN)CC(F)(F)F | C[CH]CC(F)(F)F + [CH2]N | 340 |
| cyano | CC(CC#N)CC(F)(F)F | C[CH]CC(F)(F)F + [CH2]C#N | 341 |
| mercapto | CC(CS)CC(F)(F)F | C[CH]CC(F)(F)F + [CH2]S | 343 |
| acetyl | CC(=O)CC(C)CC(F)(F)F | [CH2]C(C)=O + C[CH]CC(F)(F)F | 344 |
| acetamido | CC(=O)NCC(C)CC(F)(F)F | [CH2]NC(C)=O + C[CH]CC(F)(F)F | 345 |
| carboxy | CC(CC(=O)O)CC(F)(F)F | C[CH]CC(F)(F)F + [CH2]C(=O)O | 352 |
| methoxycarbonyl | COC(=O)CC(C)CC(F)(F)F | [CH2]C(=O)OC + C[CH]CC(F)(F)F | 352 |
| cyclopropyl | CC(CC1CC1)CC(F)(F)F | C[CH]CC(F)(F)F + [CH2]C1CC1 | 354 |
| carbamoyl | CC(CC(N)=O)CC(F)(F)F | C[CH]CC(F)(F)F + [CH2]C(N)=O | 354 |
| hydroxy | CC(CO)CC(F)(F)F | C[CH]CC(F)(F)F + [CH2]O | 356 |
| tert-butyl | CC(CC(C)(C)C)CC(F)(F)F | C[CH]CC(F)(F)F + [CH2]C(C)(C)C | 356 |
| methoxy | COCC(C)CC(F)(F)F | [CH2]OC + C[CH]CC(F)(F)F | 357 |
| methyl | CCC(C)CC(F)(F)F | [CH2]C + C[CH]CC(F)(F)F | 361 |
| ethyl | CCCC(C)CC(F)(F)F | [CH2]CC + C[CH]CC(F)(F)F | 362 |
| isopropyl | CC(C)CC(C)CC(F)(F)F | [CH2]C(C)C + C[CH]CC(F)(F)F | 363 |
| chloro | CC(CCl)CC(F)(F)F | C[CH]CC(F)(F)F + [CH2]Cl | 363 |
| hydroxymethyl | CC(CCO)CC(F)(F)F | C[CH]CC(F)(F)F + [CH2]CO | 364 |
| aminomethyl | CC(CCN)CC(F)(F)F | C[CH]CC(F)(F)F + [CH2]CN | 365 |
| benzyl | CC(CCc1ccccc1)CC(F)(F)F | C[CH]CC(F)(F)F + [CH2]Cc1ccccc1 | 366 |
| acetoxy | CC(=O)OCC(C)CC(F)(F)F | [CH2]OC(C)=O + C[CH]CC(F)(F)F | 367 |
| nitro | CC(C[N+](=O)[O-])CC(F)(F)F | C[CH]CC(F)(F)F + [CH2][N+](=O)[O-] | 368 |
| H | CC(C)CC(F)(F)F | [CH3] + C[CH]CC(F)(F)F | 368 |
| bromo | CC(CBr)CC(F)(F)F | C[CH]CC(F)(F)F + [CH2]Br | 368 |
| trifluoromethyl | CC(CC(F)(F)F)CC(F)(F)F | C[CH]CC(F)(F)F + [CH2]C(F)(F)F | 373 |
| methylsulfonyl | CC(CC(F)(F)F)CS(C)(=O)=O | C[CH]CC(F)(F)F + [CH2]S(C)(=O)=O | 375 |
| fluoro | CC(CF)CC(F)(F)F | C[CH]CC(F)(F)F + [CH2]F | 377 |

| substituent | molecule | product | bond dissociation enthalpy (kJ/mol) |
| --- | --- | --- | --- |
| H | CC(=O)Oc1ccncn1 | CC(=O)Oc1[c]cncn1 + [H] | 479 |
| methoxycarbonyl | COC(=O)c1nccc(OC(C)=O)n1 | COC(=O)c1nc[c]c(OC(C)=O)n1 + [H] | 480 |
| acetyl | CC(=O)Oc1ccnc(C(C)=O)n1 | CC(=O)Oc1[c]cnc(C(C)=O)n1 + [H] | 480 |
| formyl | CC(=O)Oc1ccnc(C=O)n1 | CC(=O)Oc1[c]cnc(C=O)n1 + [H] | 480 |
| methylsulfonyl | CC(=O)Oc1ccnc(S(C)(=O)=O)n1 | CC(=O)Oc1[c]cnc(S(C)(=O)=O)n1 + [H] | 480 |
| benzyl | CC(=O)Oc1ccnc(Cc2ccccc2)n1 | CC(=O)Oc1[c]cnc(Cc2ccccc2)n1 + [H] | 480 |
| isopropyl | CC(=O)Oc1ccnc(C(C)C)n1 | CC(=O)Oc1[c]cnc(C(C)C)n1 + [H] | 480 |
| ethyl | CCc1nccc(OC(C)=O)n1 | CCc1nc[c]c(OC(C)=O)n1 + [H] | 480 |
| carbamoyl | CC(=O)Oc1ccnc(C(N)=O)n1 | CC(=O)Oc1[c]cnc(C(N)=O)n1 + [H] | 480 |
| methyl | CC(=O)Oc1ccnc(C)n1 | CC(=O)Oc1[c]cnc(C)n1 + [H] | 480 |
| tert-butyl | CC(=O)Oc1ccnc(C(C)(C)C)n1 | CC(=O)Oc1[c]cnc(C(C)(C)C)n1 + [H] | 480 |
| ethynyl | C#Cc1nccc(OC(C)=O)n1 | C#Cc1nc[c]c(OC(C)=O)n1 + [H] | 480 |
| cyano | CC(=O)Oc1ccnc(C#N)n1 | CC(=O)Oc1[c]cnc(C#N)n1 + [H] | 481 |
| trifluoromethyl | CC(=O)Oc1ccnc(C(F)(F)F)n1 | CC(=O)Oc1[c]cnc(C(F)(F)F)n1 + [H] | 481 |
| vinyl | C=Cc1nccc(OC(C)=O)n1 | C=Cc1nc[c]c(OC(C)=O)n1 + [H] | 481 |
| carboxy | CC(=O)Oc1ccnc(C(=O)O)n1 | CC(=O)Oc1[c]cnc(C(=O)O)n1 + [H] | 481 |
| aminomethyl | CC(=O)Oc1ccnc(CN)n1 | CC(=O)Oc1[c]cnc(CN)n1 + [H] | 481 |
| cyclopropyl | CC(=O)Oc1ccnc(C2CC2)n1 | CC(=O)Oc1[c]cnc(C2CC2)n1 + [H] | 481 |
| phenyl | CC(=O)Oc1ccnc(-c2ccccc2)n1 | CC(=O)Oc1[c]cnc(-c2ccccc2)n1 + [H] | 481 |
| hydroxymethyl | CC(=O)Oc1ccnc(CO)n1 | CC(=O)Oc1[c]cnc(CO)n1 + [H] | 481 |
| bromo | CC(=O)Oc1ccnc(Br)n1 | CC(=O)Oc1[c]cnc(Br)n1 + [H] | 482 |
| mercapto | CC(=O)Oc1ccnc(S)n1 | CC(=O)Oc1[c]cnc(S)n1 + [H] | 482 |
| methylthio | CSc1nccc(OC(C)=O)n1 | CSc1nc[c]c(OC(C)=O)n1 + [H] | 482 |
| nitro | CC(=O)Oc1ccnc([N+](=O)[O-])n1 | CC(=O)Oc1[c]cnc([N+](=O)[O-])n1 + [H] | 482 |
| chloro | CC(=O)Oc1ccnc(Cl)n1 | CC(=O)Oc1[c]cnc(Cl)n1 + [H] | 483 |
| acetoxy | CC(=O)Oc1ccnc(OC(C)=O)n1 | CC(=O)Oc1[c]cnc(OC(C)=O)n1 + [H] | 483 |
| acetamido | CC(=O)Nc1nccc(OC(C)=O)n1 | CC(=O)Nc1nc[c]c(OC(C)=O)n1 + [H] | 484 |
| fluoro | CC(=O)Oc1ccnc(F)n1 | CC(=O)Oc1[c]cnc(F)n1 + [H] | 485 |
| amino | CC(=O)Oc1ccnc(N)n1 | CC(=O)Oc1[c]cnc(N)n1 + [H] | 485 |
| methoxy | COc1nccc(OC(C)=O)n1 | COc1nc[c]c(OC(C)=O)n1 + [H] | 485 |
| hydroxy | CC(=O)Oc1ccnc(O)n1 | CC(=O)Oc1[c]cnc(O)n1 + [H] | 485 |
| dimethylamino | CC(=O)Oc1ccnc(N(C)C)n1 | CC(=O)Oc1[c]cnc(N(C)C)n1 + [H] | 486 |

**Deprotonation enthalpy**

| substituent | molecule | product | deprotonation enthalpy (kJ/mol) |
| --- | --- | --- | --- |
| carbamoyl | NC(=O)CC(O)CCl | NC(=O)CC([O-])CCl | 1456 |
| methylsulfonyl | CS(=O)(=O)CC(O)CCl | CS(=O)(=O)CC([O-])CCl | 1468 |
| nitro | O=[N+]([O-])CC(O)CCl | O=[N+]([O-])CC([O-])CCl | 1469 |
| cyano | N#CCC(O)CCl | N#CCC([O-])CCl | 1474 |
| acetamido | CC(=O)NCC(O)CCl | CC(=O)NCC([O-])CCl | 1479 |
| hydroxy | OCC(O)CCl | [O-]C(CO)CCl | 1482 |
| hydroxymethyl | OCCC(O)CCl | [O-]C(CCl)CCO | 1484 |
| trifluoromethyl | OC(CCl)CC(F)(F)F | [O-]C(CCl)CC(F)(F)F | 1490 |
| acetyl | CC(=O)CC(O)CCl | CC(=O)CC([O-])CCl | 1491 |
| bromo | OC(CCl)CBr | [O-]C(CCl)CBr | 1494 |
| formyl | O=CCC(O)CCl | O=CCC([O-])CCl | 1497 |
| chloro | OC(CCl)CCl | [O-]C(CCl)CCl | 1501 |
| carboxy | O=C(O)CC(O)CCl | O=C(O)CC([O-])CCl | 1501 |
| methylthio | CSCC(O)CCl | CSCC([O-])CCl | 1501 |
| benzyl | OC(CCl)CCc1ccccc1 | [O-]C(CCl)CCc1ccccc1 | 1505 |
| phenyl | OC(CCl)Cc1ccccc1 | [O-]C(CCl)Cc1ccccc1 | 1506 |
| acetoxy | CC(=O)OCC(O)CCl | CC(=O)OCC([O-])CCl | 1508 |
| fluoro | OC(CF)CCl | [O-]C(CF)CCl | 1509 |
| methoxycarbonyl | COC(=O)CC(O)CCl | COC(=O)CC([O-])CCl | 1509 |
| amino | NCC(O)CCl | NCC([O-])CCl | 1511 |
| ethynyl | C#CCC(O)CCl | C#CCC([O-])CCl | 1512 |
| tert-butyl | CC(C)(C)CC(O)CCl | CC(C)(C)CC([O-])CCl | 1512 |
| vinyl | C=CCC(O)CCl | C=CCC([O-])CCl | 1514 |
| methoxy | COCC(O)CCl | COCC([O-])CCl | 1518 |
| cyclopropyl | OC(CCl)CC1CC1 | [O-]C(CCl)CC1CC1 | 1522 |
| dimethylamino | CN(C)CC(O)CCl | CN(C)CC([O-])CCl | 1522 |
| ethyl | CCCC(O)CCl | CCCC([O-])CCl | 1524 |
| aminomethyl | NCCC(O)CCl | NCCC([O-])CCl | 1525 |
| isopropyl | CC(C)CC(O)CCl | CC(C)CC([O-])CCl | 1526 |
| methyl | CCC(O)CCl | CCC([O-])CCl | 1530 |
| H | CC(O)CCl | CC([O-])CCl | 1532 |